Calculated positions (Å), relaxed molecules. Atoms in no particular order

Positions:
H1 -2.729 1.450 -3.310
C2 -0.054 2.829 -0.187
H3 1.050 -3.791 -0.806
H4 2.937 -4.391 0.679
H5 -1.362 0.886 -2.324
H6 3.781 -2.734 2.316
C7 -2.422 1.857 -0.087
H8 0.992 2.562 -0.068
C9 -0.519 0.540 0.685
C10 2.954 -2.482 1.666
C11 -2.428 1.127 -2.318
H12 -2.987 0.225 -2.049
H13 0.017 -1.551 -0.667
C14 2.368 -1.229 1.764
H15 -2.963 0.949 0.209
H16 2.716 -0.494 2.475
H17 -1.180 -0.290 0.911
H18 -0.233 3.143 -1.215
C19 -0.952 1.685 0.160
C20 2.480 -3.415 0.748
C21 0.824 -1.821 0.000
O22 0.789 0.361 1.057
O23 -2.720 2.185 -1.433
C24 1.301 -0.906 0.930
H25 -2.808 2.692 0.498
C26 1.418 -3.078 -0.082
H27 -0.267 3.690 0.450

SMILES: COC/C(C)=C/Oc1ccccc1

---

Positions:
C1 0.759 1.216 0.770
C2 -0.924 2.435 -1.553
S3 -0.349 0.743 -1.751
O4 1.322 0.372 1.789
H5 1.047 -1.278 -0.572
C6 1.086 -0.926 1.510
H7 -1.039 2.842 -2.554
H8 0.484 -3.370 1.205
H9 -1.885 2.434 -1.039
C10 -0.246 0.346 0.019
H11 0.312 2.069 1.269
H12 -1.277 -2.215 -0.646
H13 -0.180 3.008 -1.006
O14 -0.095 -3.436 0.437
C15 -0.708 -2.181 0.283
C16 0.315 -1.056 0.212
O17 1.048 0.817 -2.239
H18 -1.255 0.428 0.431
H19 -1.410 -1.975 1.100
O20 1.440 -1.815 2.234
H21 1.558 1.540 0.101

SMILES: C[S@@](=O)[C@@H]1COC(=O)[C@H]1CO

---

Positions:
C1 -0.507 1.013 0.962
H2 1.503 2.747 -1.060
O3 -1.276 -2.408 0.296
C4 0.663 2.612 -0.380
C5 -1.087 -1.079 0.188
N6 -0.739 -0.395 1.203
H7 -1.384 1.494 0.519
C8 -1.301 -0.621 -1.215
N9 0.618 1.228 0.057
H10 2.685 0.945 -0.014
H11 -1.212 -4.028 1.482
H12 1.468 -1.038 -1.419
Si13 0.320 -0.525 -2.187
H14 0.578 0.823 -2.725
H15 -0.322 1.495 1.931
H16 2.085 1.500 1.566
C17 -1.031 -2.962 1.587
C18 1.869 0.857 0.702
H19 -1.702 -2.527 2.324
H20 0.168 -1.416 -3.364
H21 -1.750 0.372 -1.217
H22 -0.253 2.861 -0.914
H23 1.811 -0.175 1.040
H24 -0.005 -2.772 1.895
H25 -1.981 -1.312 -1.711
H26 0.781 3.312 0.460

SMILES: CO/C(C[SiH3])=N/CN(C)C

---

Positions:
C1 1.650 -0.256 0.253
F2 -3.323 -2.734 -1.110
C3 2.113 0.313 1.430
H4 0.858 -1.358 -3.181
C5 2.164 2.168 3.134
C6 -2.064 -0.755 -0.781
C7 0.733 0.424 -0.547
C8 1.674 1.573 1.844
H9 1.977 3.240 3.167
H10 -1.775 -0.102 0.042
C11 -2.935 -1.827 -0.190
H12 0.428 3.238 1.326
H13 2.829 -0.225 2.038
C14 0.190 -0.216 -1.793
O15 1.261 -0.785 -2.520
H16 1.657 1.714 3.986
C17 -0.828 -1.311 -1.474
C18 0.305 1.686 -0.148
H19 3.232 2.002 3.261
F20 -2.302 -2.509 0.772
O21 -1.147 -1.889 -2.735
H22 -0.390 2.237 -0.772
H23 -2.661 -0.186 -1.491
H24 -0.320 0.545 -2.398
F25 -4.047 -1.320 0.347
C26 0.768 2.253 1.035
H27 -0.336 -2.049 -0.833
H28 2.014 -1.224 -0.064
H29 -1.723 -2.643 -2.599

SMILES: Cc1ccc([C@@H](O)[C@H](O)CC(F)(F)F)cc1

---

Positions:
O1 2.040 -2.030 -0.449
C2 0.344 0.387 0.077
H3 2.107 2.381 0.871
H4 -0.280 -0.845 1.753
H5 1.271 0.528 -0.491
C6 -0.721 -0.052 -0.944
B7 1.109 -2.062 0.555
C8 0.003 1.724 0.748
C9 -0.784 0.890 -2.142
H10 2.339 -2.885 -0.760
H11 -2.106 -0.926 0.498
C12 0.606 -0.691 1.135
C13 1.192 2.263 1.486
H14 -0.395 -1.027 -1.321
H15 -1.423 0.476 -2.922
O16 0.616 -3.220 1.089
H17 1.379 -0.336 1.825
C18 -2.108 -0.226 -0.336
H19 0.986 -4.029 0.730
H20 -1.199 1.860 -1.866
H21 -2.503 0.727 0.021
H22 -2.803 -0.607 -1.086
H23 -0.262 2.466 -0.010
H24 0.207 1.055 -2.569
O25 1.211 2.550 2.658
H26 -0.826 1.627 1.447

SMILES: CC(C)[C@@H](CC=O)CB(O)O

---

Positions:
H1 3.824 0.806 0.694
H2 1.422 0.592 -0.297
C3 -1.564 -4.240 -1.119
H4 4.029 2.471 0.175
C5 -0.884 -1.258 1.148
H6 -1.904 1.726 0.792
C7 -0.455 3.222 -0.569
C8 -1.072 -0.185 0.288
C9 1.328 1.672 -0.156
C10 -1.045 -2.568 0.699
H11 -2.543 -4.371 -1.579
H12 -1.522 3.422 -0.392
H13 1.752 2.165 -1.030
O14 1.612 2.544 2.051
C15 -1.390 -2.833 -0.622
N16 -0.060 2.030 -0.058
H17 -1.551 0.381 -1.728
H18 -1.474 -4.956 -0.305
C19 3.620 1.842 0.966
C20 -1.568 -1.748 -1.487
H21 -0.555 1.234 1.808
O22 0.265 3.989 -1.179
H23 -0.899 -3.391 1.386
C24 2.137 2.075 1.069
H25 -1.835 -1.932 -2.520
H26 4.099 2.082 1.910
H27 -0.613 -1.074 2.180
H28 -0.813 -4.486 -1.870
C29 -0.931 1.232 0.783
C30 -1.413 -0.445 -1.041

SMILES: CC(=O)CN(C=O)Cc1ccc(C)cc1

---

Positions:
H1 1.733 -0.480 1.320
H2 1.500 -1.773 -0.626
C3 0.560 1.720 -0.695
F4 0.199 3.012 -0.756
H5 0.834 1.310 -1.654
C6 0.947 -0.366 0.566
H7 -2.018 0.026 0.129
O8 1.387 -0.822 -0.694
S9 -0.403 -1.385 1.238
H10 0.275 1.576 1.367
H11 -1.351 -1.209 -0.969
C12 0.565 1.070 0.457
C13 -1.698 -1.009 0.042
H14 -2.531 -1.667 0.273

SMILES: CS[C@@H](O)/C=C/F